# Geometry and vibrations of Sc1ccsc1, C4H4S2 (computed, isolated molecules, Å, at the energy minimum)

10
Sc1ccsc1
H 2.275 -1.089 -1.203
S 0.118 -0.270 -1.983
C 0.982 -0.369 0.417
S -1.024 0.648 2.037
H 1.612 -0.539 1.277
C -0.914 0.300 -0.741
H -1.892 0.682 -0.977
H -2.177 1.113 1.548
C -0.328 0.189 0.489
C 1.347 -0.663 -0.864

Frequencies (harmonic, cm-1): 82, 203, 258, 423, 457, 606, 641, 679, 768, 833, 872, 893, 910, 931, 1102, 1130, 1242, 1398, 1436, 1552, 2718, 3219, 3250, 3257
Zero-point energy: 172.6 kJ/mol
Entropy at 298.15 K (vibrations below 60 cm^-1 counted as 60): 332.0 J/(mol K)
Rotational constants (GHz): 7.092, 1.515, 1.248